Computed reaction energies (gas phase, 298.15 K, from a machine-learned potential, ±0.7 kcal/mol)

| reaction | heat of reaction (kcal/mol) | ΔG (kcal/mol) | log10 K |
| --- | --- | --- | --- |
| C=Cc1ccc(C(F)(F)F)s1 + ClCl = C=Cc1cc(Cl)c(C(F)(F)F)s1 + Cl | -25.6 | -25.1 | 18.4 |
| CS(=O)(=O)NCC(=O)O + ClCl = CS(=O)(=O)NC(Cl)C(=O)O + Cl | -24.4 | -23.9 | 17.5 |
| O=Cc1ccc(O)nn1 + CN = CN=Cc1ccc(O)nn1 + O | -6.7 | -5.5 | 4.0 |
| CN(C)c1cccc(P(C)(C)=O)c1 + ClCl = CN(C)c1cc(P(C)(C)=O)ccc1Cl + Cl | -27.0 | -25.9 | 19.0 |
| CC(C)CNC(=O)NCC(C)C + ClCl = CC(C)CNC(=O)NC(Cl)C(C)C + Cl | -32.8 | -31.9 | 23.4 |
| CSN1CCOC(C(F)(F)F)C1 + C = CSN1CCOC(C)C1 + FC(F)F | 3.9 | 2.2 | -1.6 |